**Computed isomers (gas phase, 298.15 K)**

C5H10N2O2 (±0.19 kcal/mol):

| isomer | relative enthalpy (kcal/mol) |
| --- | --- |
| CC(=O)OC/N=C/CN | 0.0 |
| CC(=O)OC/N=C\CN | 3.5 |

C5H6F3NOS (±0.2 kcal/mol):

| isomer | relative enthalpy (kcal/mol) |
| --- | --- |
| CS/C=N/C(=O)CC(F)(F)F | 0.0 |
| CS/C=N\C(=O)CC(F)(F)F | 2.2 |

C10H23NO2Si (±0.6 kcal/mol):

| isomer | relative enthalpy (kcal/mol) |
| --- | --- |
| C[C@@H](CN(C)C)OC(=O)C[Si](C)(C)C | 0.0 |
| CC(C)[C@@H]1OC[C@@H]([Si](C)(C)C)[C@H](N)O1 | 2.0 |
| C[C@@H](C[Si](C)(C)C)OC(=O)CN(C)C | 4.4 |

C8H8O (±0.19 kcal/mol):

| isomer | relative enthalpy (kcal/mol) |
| --- | --- |
| C#CC/C(C=O)=C\C=C | 0.0 |
| C#CC/C(C=O)=C/C=C | 0.9 |

C12H19F3O (±0.3 kcal/mol):

| isomer | relative enthalpy (kcal/mol) |
| --- | --- |
| C=C[C@H](C[C@H](C=C)C(C)(C)C)OC(F)(F)F | 0.0 |
| C=C[C@@H](C[C@H](C=C)C(C)(C)C)OC(F)(F)F | 0.5 |

C4H4F3N3O3S (±0.6 kcal/mol):

| isomer | relative enthalpy (kcal/mol) |
| --- | --- |
| NS(=O)(=O)c1[nH]ncc1OC(F)(F)F | 0.0 |
| CS(=O)(=O)c1n[nH]c(OC(F)(F)F)n1 | 0.8 |
| CS(=O)(=O)c1[nH]nnc1OC(F)(F)F | 17.0 |

C4H3ClF3NO (±0.5 kcal/mol):

| isomer | relative enthalpy (kcal/mol) |
| --- | --- |
| N#CC[C@@H](Cl)OC(F)(F)F | 0.0 |
| O=C1N[C@@H](C(F)(F)F)[C@@H]1Cl | 0.0 |
| N#C[C@@H](Cl)COC(F)(F)F | 5.5 |
| N#C[C@@H](CCl)OC(F)(F)F | 5.5 |
| O=C(CCl)/N=C/C(F)(F)F | 9.6 |

C17H18N4O2 (±0.3 kcal/mol):

| isomer | relative enthalpy (kcal/mol) |
| --- | --- |
| CCOc1nc2[nH]ccc2cc1NCc1ccc(/C=N/O)cc1 | 0.0 |
| CCOc1nc2[nH]ccc2cc1NCc1ccc(/C=N\O)cc1 | 2.3 |